# Bonds broken and formed (computed, isolated molecules, 298.15 K, bond dissociation enthalpies in kcal/mol, from a machine-learned potential, ±0.6 kcal/mol)

C=CCNS(=O)(=O)c1cccc(S(C)(=O)=O)c1 + Br → CS(=O)(=O)c1cccc(S(=O)(=O)NCBr)c1 + C=C: ΔH 6.2 kcal/mol
  broken: C-C in C=CCNS(=O)(=O)c1cccc(S(C)(=O)=O)c1 95.8, Br-H in Br 87.2
  formed: C-Br in CS(=O)(=O)c1cccc(S(=O)(=O)NCBr)c1 66.3, C-H in C=C 110.5

C=CCCC(=O)N=[N+]=[N-] + F → [N-]=[N+]=NC(=O)CF + C=CC: ΔH 16.7 kcal/mol
  broken: C-C in C=CCCC(=O)N=[N+]=[N-] 70.6, F-H in F 136.3
  formed: C-F in [N-]=[N+]=NC(=O)CF 102.8, C-H in C=CC 87.4

NCNC(=O)Cc1ccccc1 + S → O=C(Cc1ccccc1)NCS + N: ΔH -2.5 kcal/mol
  broken: C-N in NCNC(=O)Cc1ccccc1 82.8, S-H in S 90.9
  formed: C-S in O=C(Cc1ccccc1)NCS 69.0, N-H in N 107.2

O=C(C[SiH3])Cc1ccccc1 + CCl → C[SiH3] + O=C(CCl)Cc1ccccc1: ΔH 1.0 kcal/mol
  broken: Si-C in O=C(C[SiH3])Cc1ccccc1 82.7, C-Cl in CCl 83.6
  formed: Si-C in C[SiH3] 88.8, C-Cl in O=C(CCl)Cc1ccccc1 76.5

CCc1cccc2cc(C(=O)OC)[nH]c12 + ClCl → CCc1cccc2c(Cl)c(C(=O)OC)[nH]c12 + Cl: ΔH -26.1 kcal/mol
  broken: C-H in CCc1cccc2cc(C(=O)OC)[nH]c12 120.5, Cl-Cl in ClCl 57.8
  formed: C-Cl in CCc1cccc2c(Cl)c(C(=O)OC)[nH]c12 101.4, H-Cl in Cl 103.0